Heats of reaction, calculated (isolated molecules, 298.15 K, ±0.8 kcal/mol):

reaction,reaction enthalpy (kcal/mol),ΔG (kcal/mol)
SC12CCCOC1CC2 + [H][H] -> CCC1OCCCC1S,-33.6,-26.2
SC12CCCOC1CC2 + [H][H] -> SC1CCCOCCC1,-21.6,-13.8
SC12CCCOC1CC2 + ClCl -> SC12CCCOC1(Cl)CC2 + Cl,-35.3,-34.5
SC12CCCOC1CC2 + ClCl -> SC12CCC1OCCC2Cl + Cl,-30.0,-29.3
C#Cc1cc2cccc([N+](=O)[O-])c2[nH]1 + [H][H] -> C=Cc1cc2cccc([N+](=O)[O-])c2[nH]1,-43.4,-34.6
C#Cc1cc2cccc([N+](=O)[O-])c2[nH]1 + O[N+](=O)[O-] -> C#Cc1cc2c([N+](=O)[O-])ccc([N+](=O)[O-])c2[nH]1 + O,-27.8,-26.4
C#Cc1cc2cccc([N+](=O)[O-])c2[nH]1 + O[N+](=O)[O-] -> C#Cc1[nH]c2c([N+](=O)[O-])cccc2c1[N+](=O)[O-] + O,-26.7,-25.2
C#Cc1cc2cccc([N+](=O)[O-])c2[nH]1 + C -> C#C + Cc1cc2cccc([N+](=O)[O-])c2[nH]1,5.8,5.6
C#Cc1cc2cccc([N+](=O)[O-])c2[nH]1 + ClCl -> C#Cc1cc2c(Cl)ccc([N+](=O)[O-])c2[nH]1 + Cl,-29.3,-28.8
C#Cc1cc2cccc([N+](=O)[O-])c2[nH]1 + ClCl -> C#Cc1cc2cc(Cl)cc([N+](=O)[O-])c2[nH]1 + Cl,-27.6,-27.2
C#Cc1cc2cccc([N+](=O)[O-])c2[nH]1 + 3 [H][H] -> C#Cc1cc2cccc(N)c2[nH]1 + 2 O,-105.3,-102.5
COC(=O)CC=Cc1cccc(OC)c1 + Cl -> COC(=O)CC(Cl)Cc1cccc(OC)c1,-14.1,-2.4
COC(=O)CC=Cc1cccc(OC)c1 + ClCl -> COC(=O)CC=Cc1cccc(OCCl)c1 + Cl,-30.3,-29.5
COC(=O)CC=Cc1cccc(OC)c1 + C=CC=C -> COC(=O)CC1CC=CCC1c1cccc(OC)c1,-40.1,-24.0
COC(=O)CC=Cc1cccc(OC)c1 + Cl -> COC(=O)CCC(Cl)c1cccc(OC)c1,-13.9,-2.4
COC(=O)CC=Cc1cccc(OC)c1 + ClCl -> COC(=O)CC=Cc1cccc(OC)c1Cl + Cl,-26.7,-25.8
COC(=O)CC=Cc1cccc(OC)c1 + O[N+](=O)[O-] -> COC(=O)CC=Cc1cc(OC)cc([N+](=O)[O-])c1 + O,-30.7,-29.1
COC(=O)CC=Cc1cccc(OC)c1 + O -> COC(=O)CCC(O)c1cccc(OC)c1,-9.5,2.4
COC(=O)CC=Cc1cccc(OC)c1 + O[N+](=O)[O-] -> COC(=O)CC=Cc1ccc([N+](=O)[O-])c(OC)c1 + O,-25.2,-23.7
CC(N)(C#N)c1ccc(N)cc1 + O[N+](=O)[O-] -> CC(N)(C#N)c1ccc(N)cc1[N+](=O)[O-] + O,-24.4,-22.7
CC(N)(C#N)c1ccc(N)cc1 + O[N+](=O)[O-] -> CC(N)(C#N)c1ccc(N)c([N+](=O)[O-])c1 + O,-31.7,-30.1
CC(N)(C#N)c1ccc(N)cc1 + C -> CC#N + CC(N)c1ccc(N)cc1,2.8,1.1
CC(N)(C#N)c1ccc(N)cc1 + ClCl -> CC(N)(C#N)c1ccc(N)cc1Cl + Cl,-26.2,-25.2
CC(N)(C#N)c1ccc(N)cc1 + ClCl -> N#CC(N)(CCl)c1ccc(N)cc1 + Cl,-27.7,-27.0
CC(N)(C#N)c1ccc(N)cc1 + ClCl -> CC(N)(C#N)c1ccc(N)c(Cl)c1 + Cl,-30.4,-29.6
CC(N)(C#N)c1ccc(N)cc1 + C -> CC + N#CC(N)c1ccc(N)cc1,6.5,5.2
CC(N)(C#N)c1ccc(N)cc1 + O -> CC(N)(C(N)=O)c1ccc(N)cc1,-19.1,-7.5